Computed effects of one substituent (gas phase, 298.15 K, machine-learned potential, ±2 kJ/mol)

Bond dissociation enthalpy

substituent,molecule,product,bond dissociation enthalpy (kJ/mol)
methoxy,COC(N)C(=O)NCNC(C)=O,CO[CH]C(=O)NCNC(C)=O + [NH2],337
cyclopropyl,CC(=O)NCNC(=O)C(N)C1CC1,CC(=O)NCNC(=O)[CH]C1CC1 + [NH2],331
fluoro,CC(=O)NCNC(=O)C(N)F,CC(=O)NCNC(=O)[CH]F + [NH2],368
nitro,CC(=O)NCNC(=O)C(N)[N+](=O)[O-],CC(=O)NCNC(=O)[CH][N+](=O)[O-] + [NH2],366
phenoxy,CC(=O)NCNC(=O)C(N)Oc1ccccc1,CC(=O)NCNC(=O)[CH]Oc1ccccc1 + [NH2],337
dimethylamino,CC(=O)NCNC(=O)C(N)N(C)C,CC(=O)NCNC(=O)[CH]N(C)C + [NH2],331
formyl,CC(=O)NCNC(=O)C(N)C=O,CC(=O)NCNC(=O)[CH]C=O + [NH2],333
bromo,CC(=O)NCNC(=O)C(N)Br,CC(=O)NCNC(=O)[CH]Br + [NH2],354
methylthio,CSC(N)C(=O)NCNC(C)=O,CS[CH]C(=O)NCNC(C)=O + [NH2],311
acetoxy,CC(=O)NCNC(=O)C(N)OC(C)=O,CC(=O)NCNC(=O)[CH]OC(C)=O + [NH2],360
methoxycarbonyl,COC(=O)C(N)C(=O)NCNC(C)=O,COC(=O)[CH]C(=O)NCNC(C)=O + [NH2],330
amino,CC(=O)NCNC(=O)C(N)N,CC(=O)NCNC(=O)[CH]N + [NH2],320
acetamido,CC(=O)NCNC(=O)C(N)NC(C)=O,CC(=O)N[CH]C(=O)NCNC(C)=O + [NH2],315
acetyl,CC(=O)NCNC(=O)C(N)C(C)=O,CC(=O)[CH]C(=O)NCNC(C)=O + [NH2],335
carboxy,CC(=O)NCNC(=O)C(N)C(=O)O,CC(=O)NCNC(=O)[CH]C(=O)O + [NH2],346
chloro,CC(=O)NCNC(=O)C(N)Cl,CC(=O)NCNC(=O)[CH]Cl + [NH2],351
H,CC(=O)NCNC(=O)CN,[CH2]C(=O)NCNC(C)=O + [NH2],349
ethyl,CCC(N)C(=O)NCNC(C)=O,CC[CH]C(=O)NCNC(C)=O + [NH2],342
tert-butyl,CC(=O)NCNC(=O)C(N)C(C)(C)C,CC(=O)NCNC(=O)[CH]C(C)(C)C + [NH2],343
phenyl,CC(=O)NCNC(=O)C(N)c1ccccc1,CC(=O)NCNC(=O)[CH]c1ccccc1 + [NH2],311

substituent,molecule,product,bond dissociation enthalpy (kJ/mol)
vinyl,C=CCC(O)C[N+](=O)[O-],C=CCC(O)[CH][N+](=O)[O-] + [H],412
cyano,N#CCC(O)C[N+](=O)[O-],N#CCC(O)[CH][N+](=O)[O-] + [H],416
isopropyl,CC(C)CC(O)C[N+](=O)[O-],CC(C)CC(O)[CH][N+](=O)[O-] + [H],413
methoxy,COCC(O)C[N+](=O)[O-],COCC(O)[CH][N+](=O)[O-] + [H],414
trifluoromethyl,O=[N+]([O-])CC(O)CC(F)(F)F,O=[N+]([O-])[CH]C(O)CC(F)(F)F + [H],419
formyl,O=CCC(O)C[N+](=O)[O-],O=CCC(O)[CH][N+](=O)[O-] + [H],411
bromo,O=[N+]([O-])CC(O)CBr,O=[N+]([O-])[CH]C(O)CBr + [H],413
nitro,O=[N+]([O-])CC(O)C[N+](=O)[O-],O=[N+]([O-])[CH]C(O)C[N+](=O)[O-] + [H],416
ethyl,CCCC(O)C[N+](=O)[O-],CCCC(O)[CH][N+](=O)[O-] + [H],413
benzyl,O=[N+]([O-])CC(O)CCc1ccccc1,O=[N+]([O-])[CH]C(O)CCc1ccccc1 + [H],411
acetoxy,CC(=O)OCC(O)C[N+](=O)[O-],CC(=O)OCC(O)[CH][N+](=O)[O-] + [H],413
dimethylamino,CN(C)CC(O)C[N+](=O)[O-],CN(C)CC(O)[CH][N+](=O)[O-] + [H],407
chloro,O=[N+]([O-])CC(O)CCl,O=[N+]([O-])[CH]C(O)CCl + [H],414
hydroxy,O=[N+]([O-])CC(O)CO,O=[N+]([O-])[CH]C(O)CO + [H],414
mercapto,O=[N+]([O-])CC(O)CS,O=[N+]([O-])[CH]C(O)CS + [H],413
fluoro,O=[N+]([O-])CC(O)CF,O=[N+]([O-])[CH]C(O)CF + [H],415
aminomethyl,NCCC(O)C[N+](=O)[O-],NCCC(O)[CH][N+](=O)[O-] + [H],408
acetamido,CC(=O)NCC(O)C[N+](=O)[O-],CC(=O)NCC(O)[CH][N+](=O)[O-] + [H],412
methyl,CCC(O)C[N+](=O)[O-],CCC(O)[CH][N+](=O)[O-] + [H],414
H,CC(O)C[N+](=O)[O-],CC(O)[CH][N+](=O)[O-] + [H],413

Proton affinity

substituent,molecule,product,proton affinity (kJ/mol)
methoxycarbonyl,C=CC(OC(C)=N)C(=O)OC,C=CC(OC(C)=[NH2+])C(=O)OC,954
methylthio,C=CC(OC(C)=N)SC,C=CC(OC(C)=[NH2+])SC,953
isopropyl,C=CC(OC(C)=N)C(C)C,C=CC(OC(C)=[NH2+])C(C)C,966
4-aminophenyl,C=CC(OC(C)=N)c1ccc(N)cc1,C=CC(OC(C)=[NH2+])c1ccc(N)cc1,984
H,C=CCOC(C)=N,C=CCOC(C)=[NH2+],947
4-methylphenyl,C=CC(OC(C)=N)c1ccc(C)cc1,C=CC(OC(C)=[NH2+])c1ccc(C)cc1,973
trifluoromethyl,C=CC(OC(C)=N)C(F)(F)F,C=CC(OC(C)=[NH2+])C(F)(F)F,916
acetamido,C=CC(NC(C)=O)OC(C)=N,C=CC(NC(C)=O)OC(C)=[NH2+],995
cyano,C=CC(C#N)OC(C)=N,C=CC(C#N)OC(C)=[NH2+],908
methylsulfonyl,C=CC(OC(C)=N)S(C)(=O)=O,C=CC(OC(C)=[NH2+])S(C)(=O)=O,937
trimethylsilyl,C=CC(OC(C)=N)[Si](C)(C)C,C=CC(OC(C)=[NH2+])[Si](C)(C)C,974
cyclobutyl,C=CC(OC(C)=N)C1CCC1,C=CC(OC(C)=[NH2+])C1CCC1,969
dimethylphosphino,C=CC(OC(C)=N)P(C)C,C=CC(OC(C)=[NH2+])P(C)C,960
2-furyl,C=CC(OC(C)=N)c1ccco1,C=CC(OC(C)=[NH2+])c1ccco1,967
silyl,C=CC([SiH3])OC(C)=N,C=CC([SiH3])OC(C)=[NH2+],950
4-pyridyl,C=CC(OC(C)=N)c1ccncc1,C=CC(OC(C)=[NH2+])c1ccncc1,944
methoxymethyl,C=CC(COC)OC(C)=N,C=CC(COC)OC(C)=[NH2+],984
2-oxopropyl,C=CC(CC(C)=O)OC(C)=N,C=CC(CC(C)=O)OC(C)=[NH2+],977
hydroxy,C=CC(O)OC(C)=N,C=CC(O)OC(C)=[NH2+],943
4-fluorophenyl,C=CC(OC(C)=N)c1ccc(F)cc1,C=CC(OC(C)=[NH2+])c1ccc(F)cc1,955